# Length of the C-C bond by substituent (computed, gas phase)

substituent: molecule, length of the C-C bond (Å)
- methoxy: C#CCCCOC, 1.511
- carboxy: C#CCCCC(=O)O, 1.519
- methoxycarbonyl: C#CCCCC(=O)OC, 1.519
- amino: C#CCCCN, 1.520
- dimethylamino: C#CCCCN(C)C, 1.521
- benzyl: C#CCCCCc1ccccc1, 1.521
- trifluoromethyl: C#CCCCC(F)(F)F, 1.521
- isopropyl: C#CCCCC(C)C, 1.521
- chloromethyl: C#CCCCCCl, 1.523
- propargyl: C#CCCCCC#C, 1.523
- allyl: C#CCCCCC=C, 1.524
- propynyl: C#CCCCC#CC, 1.529

- nitro: NC(N)C(=O)OC[N+](=O)[O-], 1.515
- carbamoyl: NC(=O)COC(=O)C(N)N, 1.517
- trifluoromethyl: NC(N)C(=O)OCC(F)(F)F, 1.518
- cyano: N#CCOC(=O)C(N)N, 1.518
- benzyl: NC(N)C(=O)OCCc1ccccc1, 1.519
- H: COC(=O)C(N)N, 1.520
- isopropyl: CC(C)COC(=O)C(N)N, 1.521
- tert-butyl: CC(C)(C)COC(=O)C(N)N, 1.521
- amino: NCOC(=O)C(N)N, 1.521
- cyclopropyl: NC(N)C(=O)OCC1CC1, 1.521
- dimethylamino: CN(C)COC(=O)C(N)N, 1.522
- carboxy: NC(N)C(=O)OCC(=O)O, 1.524

- H: CCCOC(C)=S, 1.498
- isopropyl: CCCOC(=S)CC(C)C, 1.501
- acetamido: CCCOC(=S)CNC(C)=O, 1.506
- 4-methylphenyl: CCCOC(=S)Cc1ccc(C)cc1, 1.508
- trifluoromethyl: CCCOC(=S)CC(F)(F)F, 1.508
- trifluoromethoxy: CCCOC(=S)COC(F)(F)F, 1.514
- cyano: CCCOC(=S)CC#N, 1.516